**Vibrations, calculated (gas phase, harmonic)**

CC(C)(C)c1cscc1O, C8H12OS:

Frequencies (harmonic, cm-1): 72, 134, 201, 227, 260, 266, 295, 296, 316, 319, 348, 385, 410, 487, 515, 550, 585, 651, 743, 744, 798, 848, 887, 901, 949, 958, 966, 1048, 1059, 1084, 1163, 1208, 1234, 1247, 1270, 1312, 1398, 1399, 1427, 1458, 1486, 1494, 1498, 1499, 1514, 1516, 1532, 1607, 3028, 3030, 3034, 3101, 3103, 3107, 3110, 3135, 3138, 3242, 3257, 3846
Zero-point energy: 115.4 kcal/mol
Entropy at 298.15 K (vibrations below 60 cm^-1 counted as 60): 413.4 J/(mol K)
Rotational constants (GHz): 1.851, 0.911, 0.704

CN(C=O)Cc1cc(S(=O)(=O)c2nnsn2)ccc1B(O)O, C10H11BN4O5S2:

Frequencies (harmonic, cm-1): 15, 21, 22, 32, 55, 70, 77, 87, 113, 123, 157, 158, 179, 212, 222, 249, 261, 276, 318, 326, 342, 350, 380, 396, 415, 448, 484, 528, 536, 542, 560, 586, 605, 620, 624, 648, 678, 713, 725, 742, 781, 804, 859, 865, 881, 914, 927, 986, 988, 996, 1001, 1027, 1038, 1090, 1094, 1128, 1152, 1159, 1182, 1202, 1231, 1237, 1281, 1292, 1294, 1313, 1373, 1390, 1413, 1417, 1433, 1438, 1439, 1444, 1449, 1489, 1507, 1521, 1528, 1603, 1644, 1754, 3008, 3018, 3029, 3093, 3097, 3165, 3171, 3188, 3216, 3836, 3887
Zero-point energy: 144.6 kcal/mol
Entropy at 298.15 K (vibrations below 60 cm^-1 counted as 60): 639.2 J/(mol K)
Rotational constants (GHz): 0.486, 0.117, 0.115